Distorted molecules: calculated positions (Å) and forces (kJ/mol/Å, ±0.9); atoms in the order of the SMILES, hydrogens last

**N#CCC(=O)SC[SiH3]**

Energy above the relaxed shape: 145.8 kJ/mol

15
positions, forces
N 2.742 -0.396 -3.265 1179.6 795.0 -2006.7
C 2.254 -0.725 -2.436 -1180.7 -794.2 2007.0
C 1.563 -1.222 -1.252 -0.5 0.9 1.5
C 0.442 -0.288 -0.809 3.0 -8.7 -1.1
O 0.437 0.894 -1.028 0.4 3.3 -0.7
S -0.814 -1.136 0.094 0.6 1.3 -0.2
C -1.805 0.289 0.590 2.2 1.6 0.9
Si -1.055 1.144 2.089 -1.7 -0.4 -1.2
H 1.175 -2.222 -1.442 0.6 3.1 1.8
H 2.272 -1.294 -0.425 -2.4 -0.6 -1.9
H -1.880 0.955 -0.268 0.1 -0.3 0.3
H -2.796 -0.102 0.816 -2.1 -0.8 -0.2
H 0.368 1.423 1.841 0.7 0.2 -0.1
H -1.784 2.397 2.363 0.3 -0.1 -0.1
H -1.184 0.237 3.245 0.1 -0.2 0.7

**O=C(O)C/N=C\C=C/c1ccc(F)cc1**

Energy above the relaxed shape: 186.7 kJ/mol

25
positions, forces
O 0.926 -3.493 4.520 59.8 -137.5 96.0
C 0.654 -2.427 4.114 -106.9 318.5 16.5
O 0.707 -1.230 4.863 5.3 -52.3 -269.7
C 0.080 -2.236 2.715 324.9 74.7 -180.7
N -0.040 -0.809 2.365 -76.3 -26.2 -112.4
C -0.371 -0.433 1.153 133.9 126.5 129.0
C -0.553 -1.238 -0.048 -8.3 -230.3 478.3
C -0.599 -0.909 -1.282 -54.3 112.2 -355.2
C -0.289 0.361 -1.808 151.1 604.1 -77.2
C 0.769 1.289 -1.249 -351.7 -394.4 -194.8
C 1.027 2.487 -1.806 272.7 261.2 173.3
C 0.301 2.973 -2.792 -362.9 -72.8 -299.1
F 0.513 4.160 -3.351 33.8 24.2 14.6
C -0.787 2.201 -3.351 222.9 209.1 65.2
C -1.085 0.997 -2.906 273.9 -357.3 420.2
H 0.563 -0.523 4.121 1.4 -131.0 160.9
H 0.844 -2.752 1.996 -137.9 64.3 115.8
H -0.844 -2.712 2.641 -145.3 -90.9 -2.5
H -0.414 0.679 1.075 -13.6 -87.3 -22.3
H -0.723 -2.273 0.198 -26.3 -30.6 -5.2
H -1.003 -1.558 -2.039 11.6 -71.6 4.2
H 1.421 0.904 -0.558 126.4 -80.2 170.4
H 1.817 3.187 -1.418 -62.1 -105.4 -23.9
H -1.295 2.532 -4.176 -107.9 126.0 -171.4
H -1.799 0.318 -3.220 -164.1 -52.8 -130.0